## Proton affinities (calculated, gas phase, 298.15 K, ±1.9 kJ/mol)

### COC=CCC(N)=O

ion formed: atom, proton affinity (kJ/mol)
COC=CCC(N)=[OH+]: O, 926
C[OH+]C=CCC(N)=O: O, 788

### COC=CCC1CC1

C[OH+]C=CCC1CC1: O, 824

### COC=CCCC#N

COC=CCCC#[NH+]: N, 819
C[OH+]C=CCCC#N: O, 773

### COC=CCCc1ccccc1

C[OH+]C=CCCc1ccccc1: O, 841

### COC=CCN(C)C

COC=CC[NH+](C)C: N, 990

### COC=CCOC(C)=O

COC=CCOC(C)=[OH+]: O, 883
C[OH+]C=CCOC(C)=O: O, 813
COC=CC[OH+]C(C)=O: O, 797

### COC=CCS

COC=CC[SH2+]: S, 829
C[OH+]C=CCS: O, 820

### COC=CCS(C)(=O)=O

COC=CCS(C)(=O)=[OH+]: O, 859